**Conformers of CN(C)[C@H](CN)CC1CCC1, calculated (isolated molecules, atoms numbered as in the SMILES, hydrogens last, ±0.1 kcal/mol)**

{"conformer": "1", "shape": "C1-N2-C4-C5 77°; N2-C4-C5-N6 56°; C4-C5-N6-H21 71°; N2-C4-C7-C8 -161°; C4-C7-C8-C9 168°", "delta_e_kcal_per_mol": 0.00}
{"conformer": "2", "shape": "C1-N2-C4-C5 -157°; N2-C4-C5-N6 55°; C4-C5-N6-H21 -42°; N2-C4-C7-C8 -158°; C4-C7-C8-C9 178°", "delta_e_kcal_per_mol": 0.53}
{"conformer": "3", "shape": "C1-N2-C4-C5 176°; N2-C4-C5-N6 -60°; C4-C5-N6-H21 -71°; N2-C4-C7-C8 174°; C4-C7-C8-C9 166°", "delta_e_kcal_per_mol": 1.17}
{"conformer": "4", "shape": "C1-N2-C4-C5 54°; N2-C4-C5-N6 163°; C4-C5-N6-H21 174°; N2-C4-C7-C8 -58°; C4-C7-C8-C9 -168°", "delta_e_kcal_per_mol": 1.41}
{"conformer": "5", "shape": "C1-N2-C4-C5 53°; N2-C4-C5-N6 164°; C4-C5-N6-H21 74°; N2-C4-C7-C8 -56°; C4-C7-C8-C9 79°", "delta_e_kcal_per_mol": 2.15}